# Computed enthalpies of isomers (isolated molecules, 298.15 K, ±1 kJ/mol)

## C12H15NO2

isomer: relative enthalpy (kJ/mol)
O=[N+]([O-])[C@@H]1CCCC[C@H]1c1ccccc1: 0
O=[N+]([O-])[C@@H]1CCCC[C@@H]1c1ccccc1: 11

## C10H10FNO2

CC(=O)[C@@H](/C=N/O)c1cccc(F)c1: 1
CC(=O)[C@@H](/C=N\O)c1cccc(F)c1: 0